**Conformers, calculated (gas phase, atoms numbered as in the SMILES, hydrogens last, from a machine-learned potential, ±0.1 kcal/mol)**

**CN(c1ccc2ccccc2c1)[C@]1(C(F)(F)F)NCC[C@H]1F**

conformer	shape	relative energy (kcal/mol)
1	C1-N2-C3-C4 -134°; C1-N2-C13-C14 -63°; N2-C13-C14-F15 175°	0.00
2	C1-N2-C3-C4 39°; C1-N2-C13-C14 -51°; N2-C13-C14-F15 -50°	0.48
3	C1-N2-C3-C4 -141°; C1-N2-C13-C14 -73°; N2-C13-C14-F15 168°	0.95
4	C1-N2-C3-C4 44°; C1-N2-C13-C14 -70°; N2-C13-C14-F15 170°	1.09
5	C1-N2-C3-C4 -118°; C1-N2-C13-C14 59°; N2-C13-C14-F15 42°	1.54

**CN(c1ccc2ccccc2c1)[C@]1(C(F)(F)F)NCC[C@@H]1F**

conformer	shape	relative energy (kcal/mol)
1	C1-N2-C3-C4 -131°; C1-N2-C13-C14 -59°; N2-C13-C14-F15 176°	0.00
2	C1-N2-C3-C4 151°; C1-N2-C13-C14 -90°; N2-C13-C14-F15 -175°	0.18
3	C1-N2-C3-C4 -38°; C1-N2-C13-C14 -46°; N2-C13-C14-F15 -50°	0.68
4	C1-N2-C3-C4 -60°; C1-N2-C13-C14 -89°; N2-C13-C14-F15 -67°	1.17
5	C1-N2-C3-C4 63°; C1-N2-C13-C14 -66°; N2-C13-C14-F15 177°	1.24

**CP(C)[C@](O)(C#N)CCC#N**

conformer	shape	relative energy (kcal/mol)
1	C1-P2-C4-O5 62°; P2-C4-O5-H18 176°; P2-C4-C8-C9 168°; C4-C8-C9-C10 56°	0.00
2	C1-P2-C4-O5 71°; P2-C4-O5-H18 44°; P2-C4-C8-C9 -176°; C4-C8-C9-C10 176°	0.22
3	C1-P2-C4-O5 178°; P2-C4-O5-H18 -49°; P2-C4-C8-C9 179°; C4-C8-C9-C10 178°	1.04
4	C1-P2-C4-O5 68°; P2-C4-O5-H18 -66°; P2-C4-C8-C9 -63°; C4-C8-C9-C10 177°	1.05
5	C1-P2-C4-O5 61°; P2-C4-O5-H18 170°; P2-C4-C8-C9 -71°; C4-C8-C9-C10 -79°	1.37

**C[C@](c1ncoc1C(F)F)(c1sncc1B(O)O)C(F)F**

conformer	shape	relative energy (kcal/mol)
1	C1-C2-C3-N4 18°; O6-C7-C8-F9 52°; C1-C2-C11-S12 -98°; C14-C15-B16-O17 119°; C15-B16-O17-H28 180°	0.00
2	C1-C2-C3-N4 174°; O6-C7-C8-F9 -63°; C1-C2-C11-S12 -107°; C14-C15-B16-O17 156°; C15-B16-O17-H28 174°	3.37
3	C1-C2-C3-N4 22°; O6-C7-C8-F9 50°; C1-C2-C11-S12 -104°; C14-C15-B16-O17 168°; C15-B16-O17-H28 -180°	3.45
4	C1-C2-C3-N4 -169°; O6-C7-C8-F9 -122°; C1-C2-C11-S12 -96°; C14-C15-B16-O17 -42°; C15-B16-O17-H28 -7°	3.53
5	C1-C2-C3-N4 -83°; O6-C7-C8-F9 -115°; C1-C2-C11-S12 -6°; C14-C15-B16-O17 -44°; C15-B16-O17-H28 -9°	4.49

**C[S@](=O)CCC1CC1**

conformer	shape	relative energy (kcal/mol)
1	C1-S2-C4-C5 167°; S2-C4-C5-C6 64°; C4-C5-C6-C7 -88°	0.00
2	C1-S2-C4-C5 174°; S2-C4-C5-C6 -176°; C4-C5-C6-C7 153°	0.39
3	C1-S2-C4-C5 174°; S2-C4-C5-C6 67°; C4-C5-C6-C7 151°	0.56
4	C1-S2-C4-C5 64°; S2-C4-C5-C6 160°; C4-C5-C6-C7 -82°	0.93
5	C1-S2-C4-C5 64°; S2-C4-C5-C6 167°; C4-C5-C6-C7 153°	1.25

**C=CO[C@H]([SiH3])/C=C/c1ccco1**

conformer	shape	relative energy (kcal/mol)
1	C1-C2-O3-C4 -5°; C2-O3-C4-Si5 -158°; O3-C4-C6-C7 10°; C6-C7-C8-C9 179°	0.00
2	C1-C2-O3-C4 -1°; C2-O3-C4-Si5 -165°; O3-C4-C6-C7 -145°; C6-C7-C8-C9 -179°	0.53
3	C1-C2-O3-C4 -179°; C2-O3-C4-Si5 -163°; O3-C4-C6-C7 11°; C6-C7-C8-C9 180°	0.82
4	C1-C2-O3-C4 1°; C2-O3-C4-Si5 -83°; O3-C4-C6-C7 8°; C6-C7-C8-C9 179°	1.09
5	C1-C2-O3-C4 1°; C2-O3-C4-Si5 -83°; O3-C4-C6-C7 -136°; C6-C7-C8-C9 -178°	1.73